**Geometry and vibrations, computed (isolated molecules, Å, at the energy minimum)**

CN(C)c1cccc(C(N)=O)c1, C9H12N2O:

Harmonic vibrations (cm^-1): 53, 58, 126, 142, 159, 174, 206, 284, 308, 342, 360, 413, 422, 472, 507, 541, 556, 593, 626, 697, 710, 759, 806, 857, 885, 906, 982, 987, 1015, 1087, 1098, 1123, 1134, 1145, 1161, 1197, 1211, 1270, 1339, 1355, 1369, 1392, 1450, 1477, 1492, 1498, 1505, 1520, 1533, 1541, 1621, 1629, 1657, 1755, 2986, 2994, 3088, 3095, 3136, 3145, 3184, 3202, 3224, 3234, 3600, 3734
Zero-point energy: 527.1 kJ/mol
Entropy at 298.15 K (vibrations below 60 cm^-1 counted as 60): 446.0 J/(mol K)
Rotational constants (GHz): 1.792, 0.596, 0.454

24
CN(C)c1cccc(C(N)=O)c1
C -1.8077 -0.4544 2.0614
H -2.8989 -1.7881 -0.3716
H -2.8013 -0.5108 2.4968
C 1.5906 0.2775 -1.6084
N 3.9197 1.1132 -0.1386
H 0.3298 -0.0275 -3.3138
C 0.4626 0.1510 0.5271
C -0.7915 -0.1281 -1.5029
H -3.9113 -0.8089 0.7059
C 2.8846 0.5564 0.5565
C -0.7747 -0.0615 -0.0980
H -1.7122 -0.3163 -2.0319
H 0.5609 0.1762 1.6004
H -3.4136 -0.1607 -0.8463
H 4.7219 1.3757 0.4055
H -1.2790 -1.3922 2.2670
O 2.9932 0.2442 1.7279
H 3.7420 1.6198 -0.9847
H -1.2751 0.3543 2.5570
N -1.9391 -0.1847 0.6439
H 2.4934 0.3653 -2.1953
C -3.0915 -0.7725 -0.0057
C 0.3744 0.0410 -2.2358
C 1.6226 0.3313 -0.2163

C/C(O)=C\C(=O)C[N+](=O)[O-], C5H7NO4:

Harmonic vibrations (cm^-1): 11, 38, 56, 105, 116, 172, 221, 362, 387, 462, 483, 510, 558, 570, 606, 701, 780, 811, 870, 960, 970, 997, 1037, 1059, 1175, 1220, 1241, 1324, 1336, 1409, 1413, 1451, 1469, 1479, 1499, 1607, 1643, 1734, 3065, 3116, 3138, 3170, 3180, 3193, 3793
Zero-point energy: 331.9 kJ/mol
Entropy at 298.15 K (vibrations below 60 cm^-1 counted as 60): 428.5 J/(mol K)
Rotational constants (GHz): 2.244, 0.800, 0.655

17
C/C(O)=C\C(=O)C[N+](=O)[O-]
O 1.0583 1.5447 -2.6400
C 0.2471 0.3679 0.2568
C -0.5844 -0.3790 -0.6648
C 0.1187 0.2702 1.6010
H 1.4985 1.5363 1.9176
H 1.0051 1.0271 -0.1454
N 1.0289 0.3346 -2.4603
H -1.0459 0.3360 -2.6386
H -0.2794 -1.2845 -2.5774
O -1.5329 -1.0800 -0.3615
O 2.0035 -0.4012 -2.4495
H -0.8610 -1.5911 1.9292
H -1.8533 -0.1914 2.2331
C -0.8448 -0.5870 2.3425
H -0.5714 -0.6048 3.3933
C -0.2877 -0.2812 -2.1671
O 0.9007 0.9832 2.4313

O=c1ccoc(-c2ccco2)c1, C9H6O3:

Harmonic vibrations (cm^-1): 58, 97, 126, 155, 250, 333, 394, 406, 506, 509, 592, 604, 701, 705, 728, 759, 830, 839, 856, 885, 891, 900, 940, 947, 966, 1027, 1048, 1081, 1111, 1191, 1247, 1254, 1268, 1315, 1398, 1435, 1450, 1523, 1592, 1643, 1694, 1726, 3223, 3231, 3242, 3267, 3279, 3296
Zero-point energy: 344.0 kJ/mol
Entropy at 298.15 K (vibrations below 60 cm^-1 counted as 60): 398.8 J/(mol K)
Rotational constants (GHz): 2.536, 0.586, 0.476

18
O=c1ccoc(-c2ccco2)c1
C 0.4757 -2.0539 2.2593
H 0.6764 3.0579 -2.6712
O 2.6780 -1.2337 2.5282
H -2.3217 0.2269 -1.3745
O -0.8995 -1.0520 0.5953
C 1.3206 -0.2335 0.8723
C 1.6044 -1.1778 1.9456
C -0.6785 -1.9461 1.5888
C 0.0661 2.2957 -2.2243
H -1.8932 2.2680 -3.1631
C -1.2049 1.8738 -2.4378
H 2.0854 0.4607 0.5611
C 0.1168 -0.2137 0.2638
H -1.5532 -2.5517 1.7632
H 0.5791 -2.7904 3.0406
O 0.6525 1.5779 -1.2318
C -1.4311 0.8131 -1.5091
C -0.2729 0.6787 -0.8064

OC[C@@H](Cl)COC(F)(F)F, C4H6ClF3O2:

Harmonic vibrations (cm^-1): 17, 48, 108, 118, 170, 237, 243, 286, 359, 393, 440, 464, 610, 619, 628, 681, 749, 895, 906, 977, 1025, 1088, 1137, 1142, 1200, 1217, 1262, 1272, 1277, 1315, 1367, 1397, 1425, 1445, 1505, 1520, 3044, 3083, 3110, 3118, 3149, 3819
Zero-point energy: 292.3 kJ/mol
Entropy at 298.15 K (vibrations below 60 cm^-1 counted as 60): 424.8 J/(mol K)
Rotational constants (GHz): 2.080, 0.550, 0.495

16
OC[C@@H](Cl)COC(F)(F)F
H 1.3257 -0.1684 1.3064
Cl 0.5744 2.5123 1.0646
C 0.4946 -2.4000 0.1425
F -0.6411 -2.6531 0.7974
H -0.4592 -0.2093 1.2155
F 1.4935 -2.6510 0.9961
H 1.3589 1.2494 -0.7500
C 0.4665 1.1838 -0.1315
C 0.4631 -0.1136 0.6462
H -1.9581 2.0796 0.3713
O -1.9614 1.3280 -0.2272
F 0.5904 -3.2413 -0.8696
O 0.5408 -1.1524 -0.3430
H -0.8270 0.5511 -1.6942
H -0.6864 2.3104 -1.5401
C -0.7749 1.3746 -0.9843

CNc1nccc(O)c1S(=O)(=O)c1nnn[nH]1, C7H8N6O3S:

Harmonic vibrations (cm^-1): 26, 42, 57, 86, 120, 139, 163, 191, 210, 227, 270, 298, 336, 340, 363, 405, 439, 469, 489, 530, 537, 597, 622, 647, 670, 702, 718, 734, 736, 782, 826, 838, 986, 996, 1003, 1050, 1066, 1069, 1087, 1121, 1142, 1159, 1163, 1196, 1241, 1242, 1315, 1331, 1345, 1355, 1406, 1442, 1456, 1469, 1489, 1510, 1520, 1526, 1592, 1637, 1650, 3055, 3125, 3159, 3175, 3233, 3604, 3645, 3645
Zero-point energy: 465.4 kJ/mol
Entropy at 298.15 K (vibrations below 60 cm^-1 counted as 60): 511.6 J/(mol K)
Rotational constants (GHz): 0.602, 0.405, 0.326

25
CNc1nccc(O)c1S(=O)(=O)c1nnn[nH]1
C -0.6463 0.6107 0.2192
H -3.0261 0.6649 -0.4554
H -2.5735 0.1198 2.9623
O -3.0591 0.4588 0.4934
C -0.4179 0.2024 2.8924
C -0.2313 -0.8707 -2.0676
O -2.0890 0.8353 -1.9167
H 3.8377 0.7602 0.1620
N 0.8246 -2.6291 -2.6114
H 1.7655 1.0166 -0.7295
C -1.8193 0.4417 0.9866
C 3.0610 0.6591 0.9137
O 0.2601 1.6441 -1.9925
C -1.6897 0.2405 2.3571
H 3.1582 -0.3048 1.4069
C 0.6236 0.5892 0.8928
S -0.7124 0.7289 -1.4952
H 3.1755 1.4384 1.6648
H -2.1013 -1.7214 -2.6191
N 0.7144 0.3710 2.2105
N 0.9805 -1.3689 -2.1242
H -0.2934 0.0290 3.9539
N -1.1039 -1.7899 -2.5007
N -0.4204 -2.8878 -2.8443
N 1.7826 0.7620 0.2411

NN[C@@H]1CCCC[C@@H]1C(F)(F)F, C7H13F3N2:

Harmonic vibrations (cm^-1): 77, 83, 149, 156, 170, 224, 263, 297, 310, 340, 385, 393, 415, 491, 530, 551, 577, 662, 710, 785, 801, 853, 869, 904, 930, 944, 957, 1021, 1028, 1057, 1088, 1104, 1123, 1161, 1178, 1190, 1209, 1250, 1276, 1291, 1305, 1327, 1334, 1344, 1370, 1376, 1393, 1394, 1414, 1430, 1488, 1492, 1496, 1507, 1529, 1693, 2970, 3020, 3030, 3038, 3043, 3058, 3073, 3084, 3093, 3111, 3443, 3530, 3597
Zero-point energy: 555.0 kJ/mol
Entropy at 298.15 K (vibrations below 60 cm^-1 counted as 60): 432.3 J/(mol K)
Rotational constants (GHz): 1.289, 0.797, 0.607

25
NN[C@@H]1CCCC[C@@H]1C(F)(F)F
H 0.5781 0.5650 -2.3044
C 1.6187 -0.3478 -0.6521
C -1.2882 -0.6614 -0.6188
H 1.2534 2.0255 -0.3987
H 2.5279 0.2415 -0.7898
H -0.6075 2.5304 1.5540
F -2.1890 -1.2286 2.1272
H -1.6077 0.3499 -0.8712
C -0.4622 -0.6031 0.6646
H -0.1990 -2.2773 -1.5276
H -2.1809 -1.2657 -0.4577
C -0.4525 -1.2376 -1.7566
N 0.4959 1.6548 0.1574
H 1.4485 -0.9007 -2.7258
N 0.3601 2.5350 1.2694
H 1.3904 0.2120 1.4089
H -1.0379 -1.2493 -2.6761
H 0.9064 2.1987 2.0578
H 1.9348 -1.3494 -0.3503
C 0.7981 0.2635 0.4851
C 0.8299 -0.4383 -1.9558
F -2.0713 0.8609 1.6483
F -0.6081 -0.0287 2.9601
H -0.1095 -1.6109 0.9051
C -1.3284 -0.2383 1.8469